Calculated reaction thermochemistry (isolated molecules, 298.15 K, ±3 kJ/mol)

reaction	heat of reaction (kJ/mol)	Gibbs energy of reaction (kJ/mol)
CSC(Cl)CC([SiH3])C=O = CSC=CC([SiH3])C=O + Cl	51.7	2.3
COC(O)C([SiH3])C=CSC = CSC=CC([SiH3])C=O + CO	40.1	-13.7
CSC=CC([SiH3])C(O)O = CSC=CC([SiH3])C=O + O	24.5	-24.5
CSC=CC([SiH3])(Cl)C=O + Cl = CSC=CC([SiH3])C=O + ClCl	103.4	102.2
C[Si](C)(C)CCCC=O = C[Si](C)(C)C=CCC=O + [H][H]	120.1	81.9
C[Si](C)(C)C(O)CCC=O = C[Si](C)(C)C=CCC=O + O	25.3	-25.5
C[Si](C)(C)C=CCC=NO + O = C[Si](C)(C)C=CCC=O + NO	54.3	46.2
C[Si](C)(C)CC(O)CC=O = C[Si](C)(C)C=CCC=O + O	56.3	5.2
Cc1ccc(C(C=O)C=CCC=O)cc1 + [H][H] = Cc1ccc(C(C=O)C=CCCO)cc1	-78.7	-37.6
Cc1ccc(C(C=CCCO)C=NO)cc1 + O = Cc1ccc(C(C=O)C=CCCO)cc1 + NO	50.7	47.1
Cc1ccc(C(C=CCCO)C(=O)O)cc1 + O = Cc1ccc(C(C=O)C=CCCO)cc1 + OO	360.2	356.3
Cc1ccc(C(C=O)CCCCO)cc1 = Cc1ccc(C(C=O)C=CCCO)cc1 + [H][H]	111.7	78.4
Cc1ccc(C=CC(Cl)(C=O)CN)cc1 + Cl = Cc1ccc(C=CC(C=O)CN)cc1 + ClCl	126.6	121.9
Cc1ccc(C(Cl)CC(C=O)CN)cc1 = Cc1ccc(C=CC(C=O)CN)cc1 + Cl	49.6	3.0
Cc1ccc(C=CC(C=O)CN)c(Cl)c1 + Cl = Cc1ccc(C=CC(C=O)CN)cc1 + ClCl	121.2	117.8
Cc1ccc(C(O)CC(C=O)CN)cc1 = Cc1ccc(C=CC(C=O)CN)cc1 + O	36.6	-14.7
Cc1ccc(C=CCC=O)cc1[N+](=O)[O-] + O = Cc1ccc(C=CCC=O)cc1 + O[N+](=O)[O-]	121.4	111.1
Cc1ccc(C2CC=CCC2CC=O)cc1 = Cc1ccc(C=CCC=O)cc1 + C=CC=C	160.7	95.7
Cc1ccc(C(Br)C(Br)CC=O)cc1 = Cc1ccc(C=CCC=O)cc1 + BrBr	108.3	56.3
CN=CCC=Cc1ccc(C)cc1 + O = Cc1ccc(C=CCC=O)cc1 + CN	22.1	15.6
N#CC=CC(S)CO = N#CC=CC(S)C=O + [H][H]	79.7	41.9
N#CC(Cl)CC(S)C=O = N#CC=CC(S)C=O + Cl	41.2	-4.9
NC(=O)C=CC(S)C=O = N#CC=CC(S)C=O + O	72.0	28.8
N#CC=CC(S)C(=O)O + O = N#CC=CC(S)C=O + OO	362.5	356.4